**Enthalpies of isomers of C10H14O (computed, gas phase, 298.15 K, ±0.9 kJ/mol)**

| isomer | ΔH relative to the lowest isomer listed (kJ/mol) |
| --- | --- |
| C=CC/C=C/C(=O)CC(=C)C | 0.0 |
| C=CC/C=C\C(=O)CC(=C)C | 8.2 |